**Bonds broken and formed (computed, gas phase, 298.15 K, bond dissociation enthalpies in kJ/mol, machine-learned potential, ±3 kJ/mol)**

COc1c(SC)cccc1S(C)(=O)=O + Cl → COc1c(SC)ccc(Cl)c1S(C)(=O)=O + [H][H]; broken C-H in COc1c(SC)cccc1S(C)(=O)=O 484, Cl-H in Cl 431; formed C-Cl in COc1c(SC)ccc(Cl)c1S(C)(=O)=O 378, H-H in [H][H] 435; ΔH 915 - 813 = 102 kJ/mol